Bond dissociation enthalpies (calculated, gas phase, 298.15 K, from a machine-learned potential, ±2 kJ/mol):

CC=CCOC

bond: radicals formed | bond dissociation enthalpy (kJ/mol)
C-H: CC=[C]COC + [H] | 459.0
C-H: C[C]=CCOC + [H] | 452.7
C-C: [CH3] + [CH]=CCOC | 426.0
C-C: [CH]=CC + [CH2]OC | 406.9
C-H: [CH2]OCC=CC + [H] | 401.8
C-H: [CH2]C=CCOC + [H] | 366.0
C-O: CC=CC[O] + [CH3] | 350.2
C-H: CC=C[CH]OC + [H] | 339.2
C-O: [CH2]C=CC + C[O] | 294.2

CC#CC1CCC1CN

C-C: [C]#CC + NCC1[CH]CC1 | 528.1
C-C: [CH3] + [C]#CC1CCC1CN | 523.2
C-H: CC#CC1[CH]CC1CN + [H] | 422.6
C-H: CC#CC1C[CH]C1CN + [H] | 419.5
C-H: CC#CC1CC[C]1CN + [H] | 417.3
N-H: CC#CC1CCC1C[NH] + [H] | 415.8
C-H: CC#CC1CCC1[CH]N + [H] | 382.3
C-H: [CH2]C#CC1CCC1CN + [H] | 377.9
C-H: CC#C[C]1CCC1CN + [H] | 368.6
C-C: CC#CC1[CH]CC1 + [CH2]N | 356.7
C-N: [CH2]C1CCC1C#CC + [NH2] | 355.5

CCc1cccc(Cc2ccccc2)c1

C-H: CCc1cccc(Cc2cc[c]cc2)c1 + [H] | 472.2
C-H: CCc1cc[c]c(Cc2ccccc2)c1 + [H] | 472.2
C-H: CCc1[c]ccc(Cc2ccccc2)c1 + [H] | 471.5
C-H: CCc1[c]c(Cc2ccccc2)ccc1 + [H] | 470.8
C-H: CCc1cccc(Cc2[c]cccc2)c1 + [H] | 470.6
C-H: CCc1cccc(Cc2c[c]ccc2)c1 + [H] | 470.4
C-H: CCc1c[c]cc(Cc2ccccc2)c1 + [H] | 469.8
C-C: [CH2]C + [c]1cccc(Cc2ccccc2)c1 | 427.1
C-H: [CH2]Cc1cccc(Cc2ccccc2)c1 + [H] | 425.9
C-C: [CH2]c1cccc(CC)c1 + [c]1ccccc1 | 378.9
C-C: CCc1c[c]ccc1 + [CH2]c1ccccc1 | 378.6
C-H: C[CH]c1cccc(Cc2ccccc2)c1 + [H] | 365.9
C-H: CCc1cccc([CH]c2ccccc2)c1 + [H] | 347.2
C-C: [CH3] + [CH2]c1cccc(Cc2ccccc2)c1 | 324.0

CC(=O)CC(C(=O)O)C(F)F

C-F: CC(=O)CC([CH]F)C(=O)O + [F] | 507.7
O-H: CC(=O)CC(C([O])=O)C(F)F + [H] | 466.8
C-O: CC(=O)CC([C]=O)C(F)F + [OH] | 461.9
C-H: CC(=O)CC([C](F)F)C(=O)O + [H] | 429.7
C-H: [CH2]C(=O)CC(C(=O)O)C(F)F + [H] | 405.1
C-H: CC(=O)C[C](C(=O)O)C(F)F + [H] | 401.6
C-H: CC(=O)[CH]C(C(=O)O)C(F)F + [H] | 400.4
C-C: CC(=O)C[CH]C(F)F + O=[C]O | 385.1
C-C: CC(=O)C[CH]C(=O)O + F[CH]F | 369.7
C-C: [CH3] + O=[C]CC(C(=O)O)C(F)F | 363.6
C-C: C[C]=O + [CH2]C(C(=O)O)C(F)F | 361.3
C-C: [CH2]C(C)=O + O=C(O)[CH]C(F)F | 346.8

O=C1CC(=O)N(C2CCC2)C(=O)N1

N-H: O=C1CC(=O)N(C2CCC2)C(=O)[N]1 + [H] | 497.4
C-N: O=C1CC(=O)NC(=O)[N]1 + [CH]1CCC1 | 446.6
C-H: O=C1CC(=O)N(C2C[CH]C2)C(=O)N1 + [H] | 420.8
C-H: O=C1CC(=O)N(C2[CH]CC2)C(=O)N1 + [H] | 420.5
C-H: O=C1CC(=O)N([C]2CCC2)C(=O)N1 + [H] | 408.8
C-H: O=C1[CH]C(=O)N(C2CCC2)C(=O)N1 + [H] | 382.2

COCC=Cc1cccc(CN)c1

C-C: [CH]=CCOC + NCc1c[c]ccc1 | 488.8
C-H: COCC=Cc1cc[c]c(CN)c1 + [H] | 472.3
C-H: COCC=Cc1c[c]cc(CN)c1 + [H] | 470.7
C-H: COCC=Cc1[c]ccc(CN)c1 + [H] | 470.1
C-H: COCC=Cc1[c]c(CN)ccc1 + [H] | 468.9
C-H: COC[C]=Cc1cccc(CN)c1 + [H] | 457.0
C-H: COCC=[C]c1cccc(CN)c1 + [H] | 437.3
N-H: COCC=Cc1cccc(C[NH])c1 + [H] | 418.3
C-C: [CH2]OC + [CH]=Cc1cccc(CN)c1 | 411.1
C-H: [CH2]OCC=Cc1cccc(CN)c1 + [H] | 402.7
C-C: COCC=Cc1c[c]ccc1 + [CH2]N | 398.3
C-O: [CH3] + NCc1cccc(C=CC[O])c1 | 350.9
C-H: COCC=Cc1cccc([CH]N)c1 + [H] | 336.3
C-H: CO[CH]C=Cc1cccc(CN)c1 + [H] | 319.8
C-N: [CH2]c1cccc(C=CCOC)c1 + [NH2] | 306.9
C-O: C[O] + [CH2]C=Cc1cccc(CN)c1 | 276.0